One bond to hydrogen stretched or pressed: calculated positions (Å) and forces (kJ/mol/Å, ±0.9); atoms in the order of the SMILES, hydrogens last

molecule,bond,relaxed length (Å),length (Å),"force on H, away from its neighbour (kJ/mol/Å)",energy above the relaxed shape (kJ/mol)
C=CO[C@@H](/C=C\Oc1ccccc1)OC(C)=O,C16–H31,1.089,1.197,-260.4,15.8
COC[C@@](N)(C#N)Cc1ccncc1,C3–H19,1.096,1.426,-402.9,90.4

**C=CO[C@@H](/C=C\Oc1ccccc1)OC(C)=O**

atom x y z Fx Fy Fz
C1 -4.034 2.449 -1.491 1.5 2.5 0.6
C2 -2.830 1.997 -1.161 0.3 1.6 0.8
O3 -2.525 0.664 -1.262 1.7 -2.0 -0.5
C4 -1.167 0.351 -1.163 -0.9 3.8 -1.9
C5 -1.061 -1.110 -0.917 -1.4 1.5 -0.2
C6 -0.154 -1.639 -0.101 2.3 -0.4 2.6
O7 0.798 -0.866 0.496 -0.2 -0.7 0.6
C8 1.284 -1.298 1.710 -3.1 -0.2 -0.7
C9 2.583 -0.921 2.027 0.9 0.6 -1.9
C10 3.120 -1.298 3.249 -0.7 -1.4 3.7
C11 2.367 -2.049 4.150 1.2 2.6 -4.0
C12 1.068 -2.411 3.822 -1.3 1.3 -2.8
C13 0.513 -2.032 2.602 0.7 -1.4 1.8
O14 -0.522 0.635 -2.418 -1.1 -0.4 -0.7
C15 0.184 1.786 -2.507 4.0 -12.7 3.2
C16 0.804 1.914 -3.863 135.2 -184.8 -43.3
O17 0.291 2.584 -1.612 1.3 2.4 -2.4
H18 -4.796 1.789 -1.874 -1.5 -1.3 -0.7
H19 -4.254 3.497 -1.367 -0.1 -1.2 0.2
H20 -2.034 2.628 -0.787 -0.4 -0.7 -0.3
H21 -0.677 0.942 -0.393 -0.2 -0.3 0.6
H22 -1.749 -1.758 -1.437 -0.5 -0.8 -1.0
H23 -0.083 -2.702 0.093 0.1 -0.1 -0.4
H24 3.150 -0.341 1.313 -0.1 -0.2 0.7
H25 4.130 -1.007 3.499 0.9 0.3 -0.1
H26 2.789 -2.341 5.099 1.2 -0.8 2.1
H27 0.471 -2.981 4.519 -0.7 -1.0 1.0
H28 -0.510 -2.286 2.362 0.2 0.2 -0.5
H29 1.390 2.824 -3.907 6.0 -6.0 -1.6
H30 0.021 1.933 -4.618 4.9 -8.1 -1.9
H31 1.494 0.960 -4.080 -150.2 207.4 47.3

**COC[C@@](N)(C#N)Cc1ccncc1**

atom x y z Fx Fy Fz
C1 -2.190 2.454 1.470 -8.8 3.6 -4.8
O2 -1.259 1.472 1.876 45.0 1.9 -47.7
C3 -0.419 1.084 0.820 162.5 247.9 -49.4
C4 0.472 -0.043 1.327 25.0 32.3 -2.0
N5 1.189 0.443 2.496 -1.0 -4.8 -0.8
C6 -0.380 -1.217 1.649 -2.3 6.4 -4.3
N7 -0.992 -2.161 1.918 -0.7 -1.2 1.0
C8 1.510 -0.445 0.262 3.0 0.0 -0.4
C9 0.930 -0.844 -1.066 1.0 1.5 2.0
C10 0.904 0.054 -2.130 -2.1 -0.7 -3.7
C11 0.342 -0.337 -3.340 0.8 -1.7 3.4
N12 -0.189 -1.543 -3.554 0.2 -0.7 0.6
C13 -0.155 -2.402 -2.532 2.1 3.0 1.8
C14 0.388 -2.107 -1.287 -2.9 -1.9 -4.0
H15 -2.837 2.071 0.677 2.4 1.2 1.5
H16 -2.792 2.703 2.337 -1.5 -1.3 3.3
H17 -1.680 3.352 1.112 3.9 -3.4 0.7
H18 -1.003 0.743 -0.039 13.2 28.2 -10.5
H19 0.419 2.164 0.415 -236.1 -307.5 109.7
H20 0.522 0.798 3.170 0.9 0.5 0.7
H21 1.704 -0.309 2.935 -0.1 -1.7 1.0
H22 2.168 0.416 0.145 -2.9 -1.0 1.3
H23 2.106 -1.262 0.672 -1.3 -1.5 0.1
H24 1.322 1.046 -2.025 0.2 1.5 0.7
H25 0.317 0.349 -4.176 -0.1 0.3 -0.5
H26 -0.583 -3.378 -2.718 -0.4 -0.7 -0.3
H27 0.377 -2.853 -0.504 0.2 -0.4 0.6